Isomers, computed (gas phase, 298.15 K)

C10H13ClO2 (±2 kJ/mol)

isomer	relative enthalpy (kJ/mol)
COC[C@@H](Cl)c1ccc(OC)cc1	75
COCC[C@@H](Cl)Oc1ccccc1	55
CCOCOCc1ccc(Cl)cc1	51
CO[C@@H](Cl)CCOc1ccccc1	46
CO[C@@H](CO)Cc1ccc(Cl)cc1	36
COc1ccc([C@@H](CO)CCl)cc1	33
OCC[C@@H](Cl)COc1ccccc1	27
CC(=O)C[C@@H](Cl)CCc1ccco1	24
COc1ccc(C[C@@H](Cl)CO)cc1	19
COc1ccc(CC[C@@H](O)Cl)cc1	10
OCC[C@@H](CO)c1ccc(Cl)cc1	7
OCC(CO)Cc1ccc(Cl)cc1	0

C11H14F2N2O2S (±1.2 kJ/mol)

isomer	relative enthalpy (kJ/mol)
C[C@@]1(C(F)F)CCC[C@@H](OC(=O)c2nncs2)C1	1
C[C@@]1(C(F)F)CCC[C@H](OC(=O)c2nncs2)C1	0

C13H20N5PS (±1.3 kJ/mol)

isomer	relative enthalpy (kJ/mol)
C[C@@H](c1cnncc1N)c1nnsc1[C@@H](C)CP(C)C	4
C[C@@H](c1cnncc1N)c1nnsc1[C@H](C)CP(C)C	0

C7H13NO2 (±1.9 kJ/mol)

isomer	relative enthalpy (kJ/mol)
CN(C)C[C@@H](C=O)CC=O	52
C=CCN(C)C(=O)CCO	0